## Bond dissociation enthalpy by substituent, calculated (isolated molecules, 298.15 K, from a machine-learned potential, ±0.6 kcal/mol)

| substituent | molecule | product | bond dissociation enthalpy (kcal/mol) |
| --- | --- | --- | --- |
| tert-butyl | CC(C)(C)C(=O)CC(=O)O | CC(C)(C)[C]=O + [CH2]C(=O)O | 77.2 |
| methyl | CC(=O)CC(=O)O | C[C]=O + [CH2]C(=O)O | 78.1 |
| 4-fluorophenyl | O=C(O)CC(=O)c1ccc(F)cc1 | [CH2]C(=O)O + O=[C]c1ccc(F)cc1 | 78.5 |
| 4-nitrophenyl | O=C(O)CC(=O)c1ccc([N+](=O)[O-])cc1 | [CH2]C(=O)O + O=[C]c1ccc([N+](=O)[O-])cc1 | 78.6 |
| 2-thienyl | O=C(O)CC(=O)c1cccs1 | [CH2]C(=O)O + O=[C]c1cccs1 | 78.8 |
| methoxycarbonyl | COC(=O)C(=O)CC(=O)O | COC(=O)[C]=O + [CH2]C(=O)O | 79.6 |
| trifluoromethyl | O=C(O)CC(=O)C(F)(F)F | [CH2]C(=O)O + O=[C]C(F)(F)F | 80.4 |
| difluoromethyl | O=C(O)CC(=O)C(F)F | [CH2]C(=O)O + O=[C]C(F)F | 80.7 |

| substituent | molecule | product | bond dissociation enthalpy (kcal/mol) |
| --- | --- | --- | --- |
| formyl | CN(C)CC(=O)OCC=O | CN(C)CC(=O)O[CH]C=O + [H] | 90.1 |
| methoxycarbonyl | COC(=O)COC(=O)CN(C)C | COC(=O)[CH]OC(=O)CN(C)C + [H] | 92.8 |
| dimethylphosphino | CN(C)CC(=O)OCP(C)C | CN(C)CC(=O)O[CH]P(C)C + [H] | 96.5 |
| methyl | CCOC(=O)CN(C)C | C[CH]OC(=O)CN(C)C + [H] | 97.8 |
| hydroxy | CN(C)CC(=O)OCO | CN(C)CC(=O)O[CH]O + [H] | 98.2 |
| methoxy | COCOC(=O)CN(C)C | CO[CH]OC(=O)CN(C)C + [H] | 98.2 |
| benzyl | CN(C)CC(=O)OCCc1ccccc1 | CN(C)CC(=O)O[CH]Cc1ccccc1 + [H] | 98.2 |
| acetoxy | CC(=O)OCOC(=O)CN(C)C | CC(=O)O[CH]OC(=O)CN(C)C + [H] | 101.2 |

| substituent | molecule | product | bond dissociation enthalpy (kcal/mol) |
| --- | --- | --- | --- |
| H | CC(F)CN | C[CH]F + [CH2]N | 84.7 |
| allyl | C=CCCC(F)CN | C=CCC[CH]F + [CH2]N | 85.2 |
| 4-methylphenyl | Cc1ccc(CC(F)CN)cc1 | Cc1ccc(C[CH]F)cc1 + [CH2]N | 85.5 |
| difluoromethyl | NCC(F)CC(F)F | [CH2]N + F[CH]CC(F)F | 85.8 |
| trifluoromethoxy | NCC(F)COC(F)(F)F | [CH2]N + F[CH]COC(F)(F)F | 85.8 |
| ethynyl | C#CCC(F)CN | C#CC[CH]F + [CH2]N | 86.4 |